Electron affinities of radicals (calculated, gas phase, 298.15 K, machine-learned potential, ±2 kJ/mol)

radical	anion	electron affinity (kJ/mol)
O=C1OC(S)C[C]1CO	O=C1OC(S)C[C-]1CO	218.2
[O]CC1CC(S)OC1=O	O=C1OC(S)CC1C[O-]	255.3
O=C1OC([S])CC1CO	O=C1OC([S-])CC1CO	289.5